Computed conformers of CS[C@H]1C[C@H](C(=O)O)C(=O)O1 (gas phase, atoms numbered as in the SMILES, hydrogens last, ±0.004 eV):

conformer	shape	ΔE (eV)
1	C1-S2-C3-C4 -176°; C4-C5-C6-O7 27°; C5-C6-O8-H19 12°; hydrogen bond O8-H···O10 1.85 Å	0.000
2	C1-S2-C3-C4 -175°; C4-C5-C6-O7 -27°; C5-C6-O8-H19 176°	0.047
3	C1-S2-C3-C4 174°; C4-C5-C6-O7 17°; C5-C6-O8-H19 11°; hydrogen bond O8-H···O10 1.96 Å	0.080
4	C1-S2-C3-C4 -175°; C4-C5-C6-O7 126°; C5-C6-O8-H19 -178°	0.090